**Bond lengths and angles, calculated (gas phase, atoms numbered as in the SMILES, hydrogens last)**

N#CC/C=C/C=C/C=C\CCO

bond: length (Å)
- N1#C2: 1.156
- C2-C3: 1.462
- C3-C4: 1.503
- C4=C5: 1.339
- C5-C6: 1.447
- C6=C7: 1.347
- C7-C8: 1.449
- C8=C9: 1.346
- C9-C10: 1.497
- C10-C11: 1.527
- C11-O12: 1.415

angle: value (degrees)
- N1-C2-C3: 179.0
- C2-C3-C4: 113.3
- C3-C4-C5: 125.3
- C4-C5-C6: 123.2
- C5-C6-C7: 123.3
- C6-C7-C8: 122.8
- C7-C8-C9: 126.1
- C8-C9-C10: 126.4
- C9-C10-C11: 110.8
- C10-C11-O12: 111.9

N#CC/C=C/C=C\C=C\CCO

bond: length (Å)
- N1#C2: 1.156
- C2-C3: 1.462
- C3-C4: 1.504
- C4=C5: 1.339
- C5-C6: 1.450
- C6=C7: 1.350
- C7-C8: 1.450
- C8=C9: 1.341
- C9-C10: 1.494
- C10-C11: 1.518
- C11-O12: 1.422

angle: value (degrees)
- N1-C2-C3: 178.9
- C2-C3-C4: 113.2
- C3-C4-C5: 125.1
- C4-C5-C6: 122.9
- C5-C6-C7: 125.5
- C6-C7-C8: 126.4
- C7-C8-C9: 122.6
- C8-C9-C10: 124.2
- C9-C10-C11: 112.3
- C10-C11-O12: 107.6

N#CC/C=C/C=C/C=C/CN

bond: length (Å)
- N1#C2: 1.156
- C2-C3: 1.462
- C3-C4: 1.503
- C4=C5: 1.339
- C5-C6: 1.447
- C6=C7: 1.347
- C7-C8: 1.447
- C8=C9: 1.341
- C9-C10: 1.493
- C10-N11: 1.463

angle: value (degrees)
- N1-C2-C3: 179.1
- C2-C3-C4: 113.3
- C3-C4-C5: 125.3
- C4-C5-C6: 123.4
- C5-C6-C7: 123.3
- C6-C7-C8: 123.7
- C7-C8-C9: 123.8
- C8-C9-C10: 123.9
- C9-C10-N11: 109.8

N#CC/C=C/C=C/C=C\CN

bond: length (Å)
- N1#C2: 1.156
- C2-C3: 1.462
- C3-C4: 1.504
- C4=C5: 1.339
- C5-C6: 1.447
- C6=C7: 1.347
- C7-C8: 1.449
- C8=C9: 1.344
- C9-C10: 1.495
- C10-N11: 1.465

angle: value (degrees)
- N1-C2-C3: 178.9
- C2-C3-C4: 113.2
- C3-C4-C5: 125.2
- C4-C5-C6: 123.4
- C5-C6-C7: 123.2
- C6-C7-C8: 122.9
- C7-C8-C9: 126.6
- C8-C9-C10: 126.9
- C9-C10-N11: 109.1

N#CC/C=C/C=C/C=C/Cc1ccccc1

bond: length (Å)
- N1#C2: 1.156
- C2-C3: 1.462
- C3-C4: 1.504
- C4=C5: 1.339
- C5-C6: 1.447
- C6=C7: 1.347
- C7-C8: 1.448
- C8=C9: 1.341
- C9-C10: 1.503
- C10-C11: 1.503
- C11:C12: 1.394
- C12:C13: 1.391
- C13:C14: 1.391
- C14:C15: 1.391
- C15:C16: 1.391
- C16:C11: 1.394

angle: value (degrees)
- N1-C2-C3: 179.0
- C2-C3-C4: 113.3
- C3-C4-C5: 125.3
- C4-C5-C6: 123.4
- C5-C6-C7: 123.2
- C6-C7-C8: 123.8
- C7-C8-C9: 123.0
- C8-C9-C10: 125.8
- C9-C10-C11: 114.3
- C10-C11-C12: 120.6
- C10-C11-C16: 120.7
- C12-C11-C16: 118.7
- C11-C12-C13: 120.8
- C12-C13-C14: 120.1

N#CC/C=C/C=C/C=C\Cc1ccccc1

bond: length (Å)
- N1#C2: 1.156
- C2-C3: 1.462
- C3-C4: 1.504
- C4=C5: 1.339
- C5-C6: 1.447
- C6=C7: 1.348
- C7-C8: 1.448
- C8=C9: 1.344
- C9-C10: 1.499
- C10-C11: 1.513
- C11:C12: 1.396
- C12:C13: 1.389
- C13:C14: 1.392
- C14:C15: 1.389
- C15:C16: 1.392
- C16:C11: 1.393

angle: value (degrees)
- N1-C2-C3: 178.7
- C2-C3-C4: 113.2
- C3-C4-C5: 125.2
- C4-C5-C6: 123.5
- C5-C6-C7: 123.1
- C6-C7-C8: 123.1
- C7-C8-C9: 126.2
- C8-C9-C10: 126.5
- C9-C10-C11: 112.3
- C10-C11-C12: 120.3
- C10-C11-C16: 120.9
- C12-C11-C16: 118.7
- C11-C12-C13: 120.6
- C12-C13-C14: 120.2